## Bond lengths and angles (calculated, gas phase, atoms numbered as in the SMILES, hydrogens last)

### N#CCC/C(O)=C\c1cccs1

bond	length (Å)
N1#C2	1.156
C2-C3	1.463
C3-C4	1.535
C4-C5	1.492
C5-O6	1.368
C5=C7	1.340
C7-C8	1.464
C8:C9	1.371
C9:C10	1.422
C10:C11	1.365
C11:S12	1.711
S12:C8	1.727

angle	value (degrees)
N1-C2-C3	178.3
C2-C3-C4	112.0
C3-C4-C5	112.6
C4-C5-O6	110.4
C4-C5-C7	126.8
O6-C5-C7	122.8
C5-C7-C8	124.9
C7-C8-C9	129.4
C7-C8-S12	120.1
C9-C8-S12	110.5
C8-C9-C10	113.0
C9-C10-C11	112.6
C10-C11-S12	111.5
C11-S12-C8	92.4

### N#Cc1ccc(/C=C(/O)CB(O)O)cc1

bond	length (Å)
N1#C2	1.158
C2-C3	1.433
C3:C4	1.397
C4:C5	1.384
C5:C6	1.401
C6-C7	1.466
C7=C8	1.342
C8-O9	1.376
C8-C10	1.489
C10-B11	1.586
B11-O12	1.360
B11-O13	1.359
C6:C14	1.401
C14:C15	1.387
C15:C3	1.395

angle	value (degrees)
N1-C2-C3	179.8
C2-C3-C4	120.0
C2-C3-C15	120.2
C4-C3-C15	119.8
C3-C4-C5	119.7
C4-C5-C6	121.3
C5-C6-C7	118.7
C5-C6-C14	118.2
C7-C6-C14	123.1
C6-C7-C8	126.7
C7-C8-O9	121.3
C7-C8-C10	128.8
O9-C8-C10	109.9
C8-C10-B11	111.7

### N#Cc1ccc(/C=C(\O)CB(O)O)cc1

bond	length (Å)
N1#C2	1.158
C2-C3	1.434
C3:C4	1.398
C4:C5	1.384
C5:C6	1.402
C6-C7	1.467
C7=C8	1.343
C8-O9	1.372
C8-C10	1.489
C10-B11	1.588
B11-O12	1.359
B11-O13	1.360
C6:C14	1.402
C14:C15	1.388
C15:C3	1.394

angle	value (degrees)
N1-C2-C3	179.9
C2-C3-C4	120.1
C2-C3-C15	120.1
C4-C3-C15	119.9
C3-C4-C5	119.9
C4-C5-C6	121.2
C5-C6-C7	119.6
C5-C6-C14	118.1
C7-C6-C14	122.3
C6-C7-C8	125.4
C7-C8-O9	123.5
C7-C8-C10	125.2
O9-C8-C10	111.3
C8-C10-B11	114.2

### N#Cc1ccc(/C=C(\O)CC(N)=O)cc1

bond	length (Å)
N1#C2	1.159
C2-C3	1.433
C3:C4	1.396
C4:C5	1.386
C5:C6	1.404
C6-C7	1.459
C7=C8	1.345
C8-O9	1.349
C8-C10	1.507
C10-C11	1.514
C11-N12	1.347
C11=O13	1.225
C6:C14	1.403
C14:C15	1.384
C15:C3	1.396

angle	value (degrees)
N1-C2-C3	179.9
C2-C3-C4	120.2
C2-C3-C15	120.1
C4-C3-C15	119.7
C3-C4-C5	120.4
C4-C5-C6	120.6
C5-C6-C7	124.2
C5-C6-C14	118.1
C7-C6-C14	117.7
C6-C7-C8	128.7
C7-C8-O9	123.0
C7-C8-C10	121.3
O9-C8-C10	115.6
C8-C10-C11	111.9

### N#Cc1ccc(/C=C(\O)C[C@H]2CO2)cc1

bond	length (Å)
N1#C2	1.159
C2-C3	1.433
C3:C4	1.396
C4:C5	1.386
C5:C6	1.404
C6-C7	1.460
C7=C8	1.345
C8-O9	1.357
C8-C10	1.501
C10-C11	1.509
C11-C12	1.459
C12-O13	1.443
C6:C14	1.403
C14:C15	1.384
C15:C3	1.396
O13-C11	1.440

angle	value (degrees)
N1-C2-C3	179.9
C2-C3-C4	120.2
C2-C3-C15	120.1
C4-C3-C15	119.7
C3-C4-C5	120.4
C4-C5-C6	120.7
C5-C6-C7	124.3
C5-C6-C14	118.0
C7-C6-C14	117.6
C6-C7-C8	129.0
C7-C8-O9	122.1
C7-C8-C10	122.3
O9-C8-C10	115.6
C8-C10-C11	114.3

### N#Cc1ccc(/C=C(/O)C[SiH3])cc1

bond	length (Å)
N1#C2	1.159
C2-C3	1.433
C3:C4	1.397
C4:C5	1.384
C5:C6	1.402
C6-C7	1.465
C7=C8	1.344
C8-O9	1.366
C8-C10	1.487
C10-Si11	1.884
C6:C12	1.400
C12:C13	1.387
C13:C3	1.395

angle	value (degrees)
N1-C2-C3	179.9
C2-C3-C4	120.1
C2-C3-C13	120.1
C4-C3-C13	119.8
C3-C4-C5	119.7
C4-C5-C6	121.4
C5-C6-C7	118.7
C5-C6-C12	118.0
C7-C6-C12	123.3
C6-C7-C8	127.1
C7-C8-O9	121.6
C7-C8-C10	128.3
O9-C8-C10	110.2
C8-C10-Si11	113.4